Conformers of NC/C=C/C=N/C(F)(F)F, computed (isolated molecules, atoms numbered as in the SMILES, hydrogens last, ±0.004 eV)

conformer	shape	relative energy (eV)
1	H11-N1-C2-C3 -60°; N1-C2-C3-C4 0°; C3-C4-C5-N6 180°; C5-N6-C7-F8 -60°	0.000
2	H11-N1-C2-C3 70°; N1-C2-C3-C4 4°; C3-C4-C5-N6 179°; C5-N6-C7-F8 180°	0.004
3	H11-N1-C2-C3 70°; N1-C2-C3-C4 -126°; C3-C4-C5-N6 -179°; C5-N6-C7-F8 -61°	0.011
4	H11-N1-C2-C3 -63°; N1-C2-C3-C4 -117°; C3-C4-C5-N6 180°; C5-N6-C7-F8 61°	0.023
5	H11-N1-C2-C3 65°; N1-C2-C3-C4 129°; C3-C4-C5-N6 -179°; C5-N6-C7-F8 -121°	0.037